Isomers, computed (isolated molecules, 298.15 K)

**C14H19F3N4O3 (±1.4 kJ/mol)**

| isomer | ΔH relative to the lowest isomer listed (kJ/mol) |
| --- | --- |
| C#C[C@@]1(/C=N/O)COCC[C@@]1(C[C@@H]1C[C@@H]1C(N)=O)N(N)C(F)(F)F | 25.1 |
| C#C[C@@]1(/C=N/O)COCC[C@]1(C[C@H]1C[C@@H]1C(N)=O)N(N)C(F)(F)F | 12.5 |
| C#C[C@@]1(/C=N/O)COCC[C@@]1(C[C@@H]1C[C@H]1C(N)=O)N(N)C(F)(F)F | 11.8 |
| C#C[C@@]1(/C=N/O)COCC[C@]1(C[C@@H]1C[C@@H]1C(N)=O)N(N)C(F)(F)F | 0.0 |

**C8H13F2N5O4S2 (±1.3 kJ/mol)**

| isomer | ΔH relative to the lowest isomer listed (kJ/mol) |
| --- | --- |
| O=S(=O)(c1nnn[nH]1)N(CCO)[C@@H]1CO[C@@H](C(F)F)SC1 | 2.8 |
| O=S(=O)(c1nnn[nH]1)N(CCO)[C@@H]1CO[C@H](C(F)F)SC1 | 0.0 |

**C7H14N2O (±0.8 kJ/mol)**

| isomer | ΔH relative to the lowest isomer listed (kJ/mol) |
| --- | --- |
| C=C[C@@H](N)N/C=C/CCO | 0.3 |
| C=C[C@@H](N)N/C=C\CCO | 0.0 |

**C11H14N2O2S2 (±3 kJ/mol)**

| isomer | ΔH relative to the lowest isomer listed (kJ/mol) |
| --- | --- |
| CS(=O)(=O)c1sccc1/N=C/[C@@]12CC[C@@H]1CN2 | 319.7 |
| O/N=C\c1cccc(CO[C@@H]2CCSCS2)n1 | 240.2 |
| O=C(c1cncs1)[C@@H]1N[C@H]2CCCS[C@@H]2CO1 | 94.9 |
| O=C(O[C@@H]1CC[C@@H]2C[C@@H](S)C[C@@H]21)c1csnn1 | 91.9 |
| CC(=O)N[C@@](O)(c1ccns1)[C@@H]1[C@H]2CCS[C@H]21 | 77.4 |
| O=C(Oc1ncns1)[C@@H]1C[C@H]2CCCC[C@@H]2S1 | 0.0 |

**C13H13F3 (±3 kJ/mol)**

| isomer | ΔH relative to the lowest isomer listed (kJ/mol) |
| --- | --- |
| Cc1ccc(/C(=C/C(F)(F)F)C2CC2)cc1 | 22.4 |
| Cc1ccc(/C=C/[C@@H]2C[C@H]2C(F)(F)F)cc1 | 0.0 |

**C9H17NOS (±0.9 kJ/mol)**

| isomer | ΔH relative to the lowest isomer listed (kJ/mol) |
| --- | --- |
| ON[C@@]12CCCC[C@@H]1CSCC2 | 2.2 |
| ON[C@@]12CCCC[C@H]1CSCC2 | 0.0 |

**C7H7N7O5S (±4 kJ/mol)**

| isomer | ΔH relative to the lowest isomer listed (kJ/mol) |
| --- | --- |
| COC(=O)c1nnc(Oc2c[nH]nn2)c(S(N)(=O)=O)n1 | 118.9 |
| N[C@@H](Oc1nnc(C(=O)OC=O)s1)c1nnn(CO)n1 | 35.8 |
| O=C(OCO)c1ncncc1NS(=O)(=O)c1nn[nH]n1 | 0.0 |

**C9H8F3NO4S (±1.2 kJ/mol)**

| isomer | ΔH relative to the lowest isomer listed (kJ/mol) |
| --- | --- |
| CC(=O)O/N=C(/C(=O)C=O)[C@@H]1C[C@H](C(F)(F)F)S1 | 4.0 |
| CC(=O)O/N=C(/C(=O)C=O)[C@@H]1C[C@@H](C(F)(F)F)S1 | 2.7 |
| CC(=O)O/N=C(\C(=O)C=O)[C@@H]1C[C@@H](C(F)(F)F)S1 | 1.2 |
| CC(=O)O/N=C(\C(=O)C=O)[C@@H]1C[C@H](C(F)(F)F)S1 | 0.0 |